Proton affinities (computed, isolated molecules, 298.15 K, ±2 kJ/mol)

COc1ccc(C(=O)CCC(=O)C(C)=O)cc1

{"ion_formed": "COc1ccc(C(=[OH+])CCC(=O)C(C)=O)cc1", "atom": "O", "proton_affinity_kj_per_mol": 908.4}
{"ion_formed": "C[OH+]c1ccc(C(=O)CCC(=O)C(C)=O)cc1", "atom": "O", "proton_affinity_kj_per_mol": 764.0}

COc1ccc(C(=O)CCC(=O)SC)cc1

{"ion_formed": "COc1ccc(C(=[OH+])CCC(=O)SC)cc1", "atom": "O", "proton_affinity_kj_per_mol": 943.6}
{"ion_formed": "COc1ccc(C(=O)CCC(=O)[SH+]C)cc1", "atom": "S", "proton_affinity_kj_per_mol": 850.3}
{"ion_formed": "C[OH+]c1ccc(C(=O)CCC(=O)SC)cc1", "atom": "O", "proton_affinity_kj_per_mol": 775.6}

COc1ccc(C(=O)CCC=O)cc1

{"ion_formed": "COc1ccc(C(=[OH+])CCC=O)cc1", "atom": "O", "proton_affinity_kj_per_mol": 924.2}
{"ion_formed": "C[OH+]c1ccc(C(=O)CCC=O)cc1", "atom": "O", "proton_affinity_kj_per_mol": 775.0}

CP(C)C(=O)CCC(=O)C(C)(C)C

{"ion_formed": "C[PH+](C)C(=O)CCC(=O)C(C)(C)C", "atom": "P", "proton_affinity_kj_per_mol": 955.2}
{"ion_formed": "CP(C)C(=[OH+])CCC(=O)C(C)(C)C", "atom": "O", "proton_affinity_kj_per_mol": 916.6}

CP(C)C(=O)CCC(=O)C1CO1

{"ion_formed": "C[PH+](C)C(=O)CCC(=O)C1CO1", "atom": "P", "proton_affinity_kj_per_mol": 938.9}
{"ion_formed": "CP(C)C(=[OH+])CCC(=O)C1CO1", "atom": "O", "proton_affinity_kj_per_mol": 897.4}

CP(C)C(=O)CCC=O

{"ion_formed": "C[PH+](C)C(=O)CCC=O", "atom": "P", "proton_affinity_kj_per_mol": 937.4}
{"ion_formed": "CP(C)C(=[OH+])CCC=O", "atom": "O", "proton_affinity_kj_per_mol": 889.8}